Bonds broken and formed (calculated, gas phase, 298.15 K, bond dissociation enthalpies in kcal/mol, ±0.5 kcal/mol)

C#CCC(O)CBr + CCl → CC(O)CBr + C#CCCl: ΔH 2.6 kcal/mol
  broken: C-C in C#CCC(O)CBr 73.0, C-Cl in CCl 83.6
  formed: C-C in CC(O)CBr 84.4, C-Cl in C#CCCl 69.6

C#CCC(O)CCO + Br → OCCBr + C#CCCO: ΔH 8.8 kcal/mol
  broken: C-C in C#CCC(O)CCO 89.8, Br-H in Br 87.2
  formed: C-Br in OCCBr 72.4, C-H in C#CCCO 95.8

C#CCC(O)CN=[N+]=[N-] + F → C#CF + CC(O)CN=[N+]=[N-]: ΔH 30.2 kcal/mol
  broken: C-C in C#CCC(O)CN=[N+]=[N-] 126.4, F-H in F 136.3
  formed: C-F in C#CF 129.6, C-H in CC(O)CN=[N+]=[N-] 102.9

C=CCC(O)CC + ClCl → Cl + C=CCC(O)CCCl: ΔH -28.8 kcal/mol
  broken: H-C in C=CCC(O)CC 101.6, Cl-Cl in ClCl 57.8
  formed: H-Cl in Cl 103.0, C-Cl in C=CCC(O)CCCl 85.2

C=CCC(O)CC=C + C → C=CCC(O)CC + C=C: ΔH 5.0 kcal/mol
  broken: C-C in C=CCC(O)CC=C 101.5, C-H in C 104.7
  formed: C-C in C=CCC(O)CC 90.7, C-H in C=C 110.5

C=CCC(O)CCO + C → C=CC + CC(O)CCO: ΔH 1.7 kcal/mol
  broken: C-C in C=CCC(O)CCO 100.8, C-H in C 104.7
  formed: C-C in C=CC 101.1, C-H in CC(O)CCO 102.7